# Computed proton affinities (isolated molecules, 298.15 K, from a machine-learned potential, ±0.02 eV)

## C#CC=CC(=O)CSC

ion formed	atom	proton affinity (eV)
C#CC=CC(=[OH+])CSC	O	8.998
C#CC=CC(=O)C[SH+]C	S	8.789

## NCc1cc(CF)on1

ion formed	atom	proton affinity (eV)
[NH3+]Cc1cc(CF)on1	N	9.413
NCc1cc(CF)o[nH+]1	N	9.229

## O=C(O)C1CCCCN1

ion formed	atom	proton affinity (eV)
O=C(O)C1CCCC[NH2+]1	N	9.795

## NC1CC(=O)NC1=O

ion formed	atom	proton affinity (eV)
[NH3+]C1CC(=O)NC1=O	N	8.955
NC1CC(=O)NC1=[OH+]	O	8.703
NC1CC(=[OH+])NC1=O	O	8.492

## NN1CCN(O)CC1

ion formed	atom	proton affinity (eV)
N[NH+]1CCN(O)CC1	N	9.676
NN1CC[NH+](O)CC1	N	9.376
[NH3+]N1CCN(O)CC1	N	9.335